Bond strengths (computed, isolated molecules, 298.15 K, machine-learned potential, ±0.6 kcal/mol)

NCCOc1cccc(Cc2ccccc2)c1:

bond: radicals formed, bond dissociation enthalpy (kcal/mol)
C-H: NCCOc1cc[c]c(Cc2ccccc2)c1 + [H] (hydrogen atom), 113.7
C-H: NCCOc1[c]ccc(Cc2ccccc2)c1 + [H] (hydrogen atom), 113.3
C-H: NCCOc1[c]c(Cc2ccccc2)ccc1 + [H] (hydrogen atom), 113.0
C-H: NCCOc1cccc(Cc2cc[c]cc2)c1 + [H] (hydrogen atom), 112.9
C-H: NCCOc1cccc(Cc2[c]cccc2)c1 + [H] (hydrogen atom), 112.7
C-H: NCCOc1c[c]cc(Cc2ccccc2)c1 + [H] (hydrogen atom), 112.5
C-H: NCCOc1cccc(Cc2c[c]ccc2)c1 + [H] (hydrogen atom), 112.5
C-O: NCC[O] + [c]1cccc(Cc2ccccc2)c1, 102.4
N-H: [NH]CCOc1cccc(Cc2ccccc2)c1 + [H] (hydrogen atom), 100.9
C-H: NC[CH]Oc1cccc(Cc2ccccc2)c1 + [H] (hydrogen atom), 97.0
C-H: N[CH]COc1cccc(Cc2ccccc2)c1 + [H] (hydrogen atom), 92.2
C-C: NCCOc1c[c]ccc1 + [CH2]c1ccccc1 (benzyl radical), 90.8
C-C: [CH2]c1cccc(OCCN)c1 + [c]1ccccc1 (phenyl radical), 90.8
C-N: [NH2] (amino radical) + [CH2]COc1cccc(Cc2ccccc2)c1, 87.2
C-H: NCCOc1cccc([CH]c2ccccc2)c1 + [H] (hydrogen atom), 83.1
C-C: [CH2]N + [CH2]Oc1cccc(Cc2ccccc2)c1, 81.8
C-O: [CH2]CN + [O]c1cccc(Cc2ccccc2)c1, 68.2

NCCOc1cccc(Cl)c1:

C-H: NCCOc1cc[c]c(Cl)c1 + [H] (hydrogen atom), 115.5
C-H: NCCOc1[c]c(Cl)ccc1 + [H] (hydrogen atom), 114.5
C-H: NCCOc1[c]ccc(Cl)c1 + [H] (hydrogen atom), 113.5
C-H: NCCOc1c[c]cc(Cl)c1 + [H] (hydrogen atom), 112.8
C-O: NCC[O] + Clc1c[c]ccc1, 102.3
N-H: [NH]CCOc1cccc(Cl)c1 + [H] (hydrogen atom), 100.9
C-H: NC[CH]Oc1cccc(Cl)c1 + [H] (hydrogen atom), 97.0
C-Cl: NCCOc1c[c]ccc1 + [Cl] (chlorine atom), 96.8
C-H: N[CH]COc1cccc(Cl)c1 + [H] (hydrogen atom), 92.2
C-N: [NH2] (amino radical) + [CH2]COc1cccc(Cl)c1, 87.3
C-C: [CH2]N + [CH2]Oc1cccc(Cl)c1, 82.1
C-O: [CH2]CN + [O]c1cccc(Cl)c1, 69.5

NCCOc1cccc(S)c1:

C-H: NCCOc1cc[c]c(S)c1 + [H] (hydrogen atom), 113.9
C-H: NCCOc1[c]ccc(S)c1 + [H] (hydrogen atom), 113.4
C-H: NCCOc1[c]c(S)ccc1 + [H] (hydrogen atom), 113.4
C-H: NCCOc1c[c]cc(S)c1 + [H] (hydrogen atom), 112.5
C-O: NCC[O] + Sc1c[c]ccc1, 102.1
N-H: [NH]CCOc1cccc(S)c1 + [H] (hydrogen atom), 100.8
C-H: NC[CH]Oc1cccc(S)c1 + [H] (hydrogen atom), 96.9
C-H: N[CH]COc1cccc(S)c1 + [H] (hydrogen atom), 92.1
C-S: NCCOc1c[c]ccc1 + [SH] (sulfanyl radical), 87.6
C-N: [NH2] (amino radical) + [CH2]COc1cccc(S)c1, 87.3
C-C: [CH2]N + [CH2]Oc1cccc(S)c1, 81.9
S-H: NCCOc1cccc([S])c1 + [H] (hydrogen atom), 80.1
C-O: [CH2]CN + [O]c1cccc(S)c1, 68.7

NCOc1cccc(-c2ccccc2)c1:

C-C: NCOc1c[c]ccc1 + [c]1ccccc1 (phenyl radical), 117.8
C-H: NCOc1cc[c]c(-c2ccccc2)c1 + [H] (hydrogen atom), 113.6
C-H: NCOc1cccc(-c2cc[c]cc2)c1 + [H] (hydrogen atom), 113.0
C-H: NCOc1cccc(-c2[c]cccc2)c1 + [H] (hydrogen atom), 112.6
C-H: NCOc1cccc(-c2c[c]ccc2)c1 + [H] (hydrogen atom), 112.6
C-H: NCOc1c[c]cc(-c2ccccc2)c1 + [H] (hydrogen atom), 112.5
C-H: NCOc1[c]ccc(-c2ccccc2)c1 + [H] (hydrogen atom), 112.0
C-H: NCOc1[c]c(-c2ccccc2)ccc1 + [H] (hydrogen atom), 111.3
N-H: [NH]COc1cccc(-c2ccccc2)c1 + [H] (hydrogen atom), 102.6
C-O: NC[O] + [c]1cccc(-c2ccccc2)c1, 101.3
C-H: N[CH]Oc1cccc(-c2ccccc2)c1 + [H] (hydrogen atom), 95.4
C-N: [NH2] (amino radical) + [CH2]Oc1cccc(-c2ccccc2)c1, 89.2
C-O: [CH2]N + [O]c1cccc(-c2ccccc2)c1, 65.3